# Computed bond strengths (gas phase, 298.15 K, ±1.8 kJ/mol)

## ONc1cncnc1

| bond | radicals formed | bond dissociation enthalpy (kJ/mol) |
| --- | --- | --- |
| C-H | ONc1cn[c]nc1 + [H] (hydrogen atom) | 460 |
| C-H | ONc1[c]ncnc1 + [H] (hydrogen atom) | 442 |
| C-N | [NH]O + [c]1cncnc1 | 353 |
| N-H | O[N]c1cncnc1 + [H] (hydrogen atom) | 313 |
| O-H | [O]Nc1cncnc1 + [H] (hydrogen atom) | 307 |
| N-O | [OH] (hydroxyl radical) + [NH]c1cncnc1 | 212 |

## ONc1cncnn1

| bond | radicals formed | bond dissociation enthalpy (kJ/mol) |
| --- | --- | --- |
| C-H | ONc1cn[c]nn1 + [H] (hydrogen atom) | 467 |
| C-H | ONc1[c]ncnn1 + [H] (hydrogen atom) | 441 |
| C-N | [NH]O + [c]1cncnn1 | 357 |
| N-H | O[N]c1cncnn1 + [H] (hydrogen atom) | 325 |
| O-H | [O]Nc1cncnn1 + [H] (hydrogen atom) | 311 |
| N-O | [OH] (hydroxyl radical) + [NH]c1cncnn1 | 228 |

## ONc1cncs1

| bond | radicals formed | bond dissociation enthalpy (kJ/mol) |
| --- | --- | --- |
| C-H | ONc1[c]ncs1 + [H] (hydrogen atom) | 480 |
| C-H | ONc1cn[c]s1 + [H] (hydrogen atom) | 463 |
| C-N | [NH]O + [c]1cncs1 | 359 |
| O-H | [O]Nc1cncs1 + [H] (hydrogen atom) | 303 |
| N-H | O[N]c1cncs1 + [H] (hydrogen atom) | 289 |
| N-O | [OH] (hydroxyl radical) + [NH]c1cncs1 | 176 |

## ONc1cnon1

| bond | radicals formed | bond dissociation enthalpy (kJ/mol) |
| --- | --- | --- |
| C-H | ONc1[c]non1 + [H] (hydrogen atom) | 502 |
| C-N | [NH]O + [c]1cnon1 | 378 |
| N-H | O[N]c1cnon1 + [H] (hydrogen atom) | 330 |
| O-H | [O]Nc1cnon1 + [H] (hydrogen atom) | 316 |
| N-O | [OH] (hydroxyl radical) + [NH]c1cnon1 | 218 |

## ONc1cnsn1

| bond | radicals formed | bond dissociation enthalpy (kJ/mol) |
| --- | --- | --- |
| C-H | ONc1[c]nsn1 + [H] (hydrogen atom) | 476 |
| C-N | [NH]O + [c]1cnsn1 | 363 |
| N-H | O[N]c1cnsn1 + [H] (hydrogen atom) | 322 |
| O-H | [O]Nc1cnsn1 + [H] (hydrogen atom) | 311 |
| N-O | [OH] (hydroxyl radical) + [NH]c1cnsn1 | 213 |

## ONc1cocn1

| bond | radicals formed | bond dissociation enthalpy (kJ/mol) |
| --- | --- | --- |
| C-H | ONc1[c]ocn1 + [H] (hydrogen atom) | 502 |
| C-H | ONc1co[c]n1 + [H] (hydrogen atom) | 498 |
| C-N | [NH]O + [c]1cocn1 | 379 |
| N-H | O[N]c1cocn1 + [H] (hydrogen atom) | 316 |
| O-H | [O]Nc1cocn1 + [H] (hydrogen atom) | 306 |
| N-O | [OH] (hydroxyl radical) + [NH]c1cocn1 | 197 |